Tautomers (computed, gas phase, 298.15 K, ±1.5 to 4 kJ/mol):

{"tautomer_a": "CC=CC(=O)CC(=O)[NH+]([O-])O", "tautomer_b": "C=CCC(=O)CC(O)[N+](=O)[O-]", "delta_h_a_to_b_kj_per_mol": -67, "delta_g_a_to_b_kj_per_mol": -67, "b_at_equilibrium": ">99"}
{"tautomer_a": "CC=CC(O)=CC(=O)[NH+]([O-])O", "tautomer_b": "C=CCC(=O)CC(O)[N+](=O)[O-]", "delta_h_a_to_b_kj_per_mol": -50, "delta_g_a_to_b_kj_per_mol": -50, "b_at_equilibrium": ">99"}
{"tautomer_a": "CC=CC(=O)CC(O)=[N+]([O-])O", "tautomer_b": "C=CCC(=O)CC(O)[N+](=O)[O-]", "delta_h_a_to_b_kj_per_mol": -26, "delta_g_a_to_b_kj_per_mol": -22, "b_at_equilibrium": ">99"}
{"tautomer_a": "C=CC=C(O)C=C(O)[NH+]([O-])O", "tautomer_b": "C=CCC(=O)CC(O)[N+](=O)[O-]", "delta_h_a_to_b_kj_per_mol": -126, "delta_g_a_to_b_kj_per_mol": -127, "b_at_equilibrium": ">99"}
{"tautomer_a": "O=C(NC1=NN=CC1=CNC1CCC1)c1ccncc1", "tautomer_b": "O=C(Nc1[nH]ncc1C=NC1CCC1)c1ccncc1", "delta_h_a_to_b_kj_per_mol": -80, "delta_g_a_to_b_kj_per_mol": -79, "b_at_equilibrium": ">99"}
{"tautomer_a": "OC(=NC1=NN=CC1C=NC1CCC1)c1ccncc1", "tautomer_b": "O=C(Nc1[nH]ncc1C=NC1CCC1)c1ccncc1", "delta_h_a_to_b_kj_per_mol": -140, "delta_g_a_to_b_kj_per_mol": -139, "b_at_equilibrium": ">99"}
{"tautomer_a": "O=C(NC1=NN=CC1C=NC1CCC1)c1ccncc1", "tautomer_b": "O=C(Nc1[nH]ncc1C=NC1CCC1)c1ccncc1", "delta_h_a_to_b_kj_per_mol": -126, "delta_g_a_to_b_kj_per_mol": -124, "b_at_equilibrium": ">99"}
{"tautomer_a": "O=C(N=C1N=NC=C1C=NC1CCC1)C1C=CNC=C1", "tautomer_b": "O=C(Nc1[nH]ncc1C=NC1CCC1)c1ccncc1", "delta_h_a_to_b_kj_per_mol": -315, "delta_g_a_to_b_kj_per_mol": -308, "b_at_equilibrium": ">99"}
{"tautomer_a": "N=C(O)c1ccc2ccc(C(=O)O)nc2c1", "tautomer_b": "NC(=O)c1ccc2ccc(C(=O)O)nc2c1", "delta_h_a_to_b_kj_per_mol": -49, "delta_g_a_to_b_kj_per_mol": -50, "b_at_equilibrium": ">99"}
{"tautomer_a": "C=C(O)CC1NC1[SiH3]", "tautomer_b": "CC(=O)CC1NC1[SiH3]", "delta_h_a_to_b_kj_per_mol": -36, "delta_g_a_to_b_kj_per_mol": -41, "b_at_equilibrium": ">99"}
{"tautomer_a": "CC(O)=CC1NC1[SiH3]", "tautomer_b": "CC(=O)CC1NC1[SiH3]", "delta_h_a_to_b_kj_per_mol": -19, "delta_g_a_to_b_kj_per_mol": -24, "b_at_equilibrium": ">99"}